Geometry and vibrations, computed (gas phase, Å, at the energy minimum)

C#C[C@@H]1CCC[C@H]1OC(C)=O, C9H12O2

23
C9H12O2
C 1.312 1.375 -1.073
H 2.616 -2.993 -2.361
C -2.705 0.370 2.266
H -0.834 1.213 -1.370
H 0.096 0.570 -2.726
C 0.053 -0.692 -0.934
H -3.477 -0.291 2.640
O -1.584 -1.644 1.571
C -1.615 -0.442 1.633
C 1.045 -1.605 -1.499
H 0.740 -1.168 1.098
C 0.456 -0.309 0.496
C 1.888 -2.336 -1.956
O -0.654 0.359 1.132
H 2.521 0.236 0.345
H 1.521 1.451 1.129
H 2.171 1.202 -1.717
C 1.553 0.732 0.314
C 0.071 0.671 -1.644
H -3.121 1.058 1.532
H -2.293 0.965 3.078
H 1.164 2.450 -1.006
H -0.925 -1.172 -0.948

Vibrational wavenumbers, cm⁻¹: 40, 45, 77, 89, 95, 148, 200, 247, 303, 370, 398, 484, 520, 610, 644, 647, 653, 679, 750, 809, 833, 887, 907, 925, 954, 981, 1005, 1052, 1072, 1073, 1094, 1109, 1179, 1210, 1242, 1278, 1282, 1306, 1311, 1336, 1355, 1364, 1394, 1415, 1481, 1482, 1488, 1493, 1515, 1799, 2171, 3066, 3069, 3072, 3082, 3096, 3112, 3127, 3128, 3138, 3141, 3182, 3463
Zero-point energy: 505.3 kJ/mol
Entropy at 298.15 K (vibrations below 60 cm^-1 counted as 60): 446.1 J/(mol K)
Rotational constants (GHz): 1.898, 0.774, 0.644

C#C[C@@H]1CCC[C@@H]1S(C)(=O)=O, C8H12O2S

23
C8H12O2S
C 0.269 1.800 -0.785
H -0.970 -0.250 -1.911
C 1.523 1.092 -1.325
H 1.241 -0.745 -2.519
C -0.542 0.699 -0.091
C -0.338 -0.490 -1.050
H 1.852 1.542 -2.260
H 1.747 -1.023 -0.854
C 1.138 -0.393 -1.494
C -1.049 -2.937 -0.273
O 0.059 1.785 2.193
H -1.592 0.966 0.033
H 2.336 1.180 -0.609
H -1.318 -3.922 0.019
H -0.760 -0.599 3.420
H 0.491 2.629 -0.118
H -1.202 -1.465 1.916
H -0.339 2.182 -1.605
C -1.129 -0.498 2.402
H -2.078 0.031 2.397
C -0.733 -1.818 -0.594
O 1.312 -0.252 1.530
S 0.082 0.487 1.579

Vibrational wavenumbers, cm⁻¹: 43, 113, 118, 135, 182, 196, 216, 249, 298, 317, 364, 468, 485, 500, 525, 611, 631, 643, 662, 728, 776, 817, 853, 908, 932, 976, 979, 984, 1034, 1041, 1081, 1125, 1151, 1182, 1209, 1237, 1275, 1287, 1300, 1340, 1344, 1348, 1355, 1366, 1375, 1459, 1469, 1493, 1499, 1519, 2172, 3025, 3058, 3064, 3075, 3084, 3087, 3120, 3135, 3146, 3167, 3190, 3459
Zero-point energy: 496.3 kJ/mol
Entropy at 298.15 K (vibrations below 60 cm^-1 counted as 60): 434.0 J/(mol K)
Rotational constants (GHz): 1.246, 1.076, 0.715

C#C[C@@H]1CCC[C@H]1S(C)(=O)=O, C8H12O2S

23
C8H12O2S
H 2.460 -2.279 -1.520
C -0.376 1.725 -0.712
O 2.412 0.337 -0.457
C -1.026 -1.435 1.095
H 1.385 -2.271 -0.092
C -0.337 2.202 0.740
H -0.811 1.083 2.581
O 1.389 0.077 -2.703
C -0.314 -0.183 0.869
H 0.693 -2.442 -1.736
C -0.975 1.050 1.506
H -1.349 1.932 -1.155
H -2.051 1.019 1.326
S 1.403 -0.238 -1.304
H -0.919 -0.342 -1.240
H 0.695 -0.266 1.282
H -0.858 3.147 0.881
H 0.376 2.197 -1.341
C -1.628 -2.467 1.265
H 0.698 2.330 1.059
H -2.158 -3.372 1.427
C -0.190 0.191 -0.631
C 1.482 -1.995 -1.138

Vibrational wavenumbers, cm⁻¹: 46, 60, 125, 142, 179, 196, 233, 276, 294, 310, 364, 472, 491, 510, 522, 541, 612, 651, 656, 718, 782, 868, 897, 909, 933, 968, 972, 983, 1027, 1053, 1097, 1104, 1149, 1177, 1196, 1249, 1262, 1284, 1319, 1336, 1344, 1356, 1357, 1370, 1383, 1458, 1461, 1496, 1498, 1515, 2172, 3041, 3054, 3061, 3062, 3070, 3099, 3116, 3121, 3129, 3168, 3176, 3460
Zero-point energy: 496.0 kJ/mol
Entropy at 298.15 K (vibrations below 60 cm^-1 counted as 60): 438.6 J/(mol K)
Rotational constants (GHz): 1.310, 0.907, 0.637

C#C[C@@H]1CCC[C@H]1[N+](=O)[O-], C7H9NO2

19
C7H9NO2
O 2.503 -0.554 0.484
O 1.856 -0.340 2.543
C -0.906 3.115 0.666
H -1.782 0.209 -1.089
H -0.562 0.623 -2.295
C 0.106 0.820 -0.224
H -1.229 -1.802 0.587
C -0.441 2.080 0.261
C -0.246 -1.303 -1.269
H -0.891 -1.990 -1.811
H -1.305 4.032 1.023
C 0.225 -0.259 0.880
H 0.762 -1.382 -1.678
C -0.222 -1.582 0.233
C -0.720 0.144 -1.332
H -0.330 -0.006 1.775
N 1.647 -0.382 1.341
H 1.111 0.990 -0.614
H 0.421 -2.412 0.519

Vibrational wavenumbers, cm⁻¹: 24, 38, 132, 156, 230, 292, 300, 400, 484, 509, 523, 612, 652, 661, 704, 746, 842, 883, 921, 936, 947, 978, 1034, 1053, 1102, 1116, 1172, 1200, 1265, 1272, 1305, 1322, 1340, 1351, 1360, 1384, 1407, 1487, 1499, 1513, 1612, 2179, 3054, 3064, 3068, 3073, 3119, 3124, 3131, 3158, 3465
Zero-point energy: 401.9 kJ/mol
Entropy at 298.15 K (vibrations below 60 cm^-1 counted as 60): 399.7 J/(mol K)
Rotational constants (GHz): 1.678, 1.251, 0.850

C#C[C@@H]1CCC[C@@H]1c1ccccc1, C13H14

27
C13H14
C -1.045 -0.464 1.894
C 0.039 -1.333 1.247
H -1.709 -0.093 1.113
C 1.107 0.731 1.808
C -0.274 1.419 -0.725
H -0.562 1.940 0.178
C -0.257 0.685 2.541
H 0.578 -1.858 2.041
H 1.989 -0.757 0.479
H -1.284 -3.845 -1.163
H -0.795 1.629 2.461
C 0.541 0.289 -0.652
C -0.468 -2.324 0.307
H -1.354 2.776 -1.984
C -0.723 1.899 -1.952
H -0.107 0.497 3.603
H -0.704 1.634 -4.082
H 0.757 -0.366 -3.983
H 1.356 1.726 1.444
C 1.022 -0.286 0.657
C -0.900 -3.136 -0.473
H 1.903 0.429 2.488
C 0.902 -0.341 -1.845
C 0.460 0.136 -3.072
C -0.359 1.259 -3.130
H -1.649 -1.026 2.604
H 1.535 -1.218 -1.806

Vibrational wavenumbers, cm⁻¹: 46, 77, 112, 135, 145, 208, 256, 289, 345, 412, 479, 492, 503, 539, 626, 628, 642, 646, 711, 723, 754, 774, 791, 856, 874, 904, 925, 944, 982, 986, 1003, 1018, 1025, 1039, 1054, 1076, 1104, 1116, 1146, 1173, 1206, 1212, 1224, 1253, 1265, 1287, 1304, 1328, 1333, 1338, 1358, 1373, 1397, 1486, 1496, 1502, 1522, 1534, 1631, 1654, 2172, 3025, 3056, 3062, 3068, 3074, 3094, 3114, 3124, 3174, 3179, 3189, 3196, 3206, 3464
Zero-point energy: 606.9 kJ/mol
Entropy at 298.15 K (vibrations below 60 cm^-1 counted as 60): 436.6 J/(mol K)
Rotational constants (GHz): 1.211, 0.700, 0.537

C=C[C@@H]1CCC[C@@H]1Br, C7H11Br

19
C7H11Br
H 1.304 -1.360 -0.989
H -0.733 1.830 0.862
Br -1.670 -0.157 1.990
C 0.681 -1.085 -0.140
H 0.018 -1.926 0.063
H 2.573 -0.729 0.925
H -0.943 1.103 -2.921
C 1.023 0.675 1.543
C -0.349 0.816 0.907
C 1.503 -0.726 1.120
C -1.395 -0.109 -1.255
H -2.545 0.184 -2.996
H 1.008 0.824 2.620
H -2.110 -0.792 -0.811
H 1.314 -1.445 1.913
H 0.459 0.870 -1.022
C -0.161 0.162 -0.461
H 1.663 1.445 1.106
C -1.642 0.421 -2.452

Vibrational wavenumbers, cm⁻¹: 74, 99, 120, 162, 267, 309, 337, 462, 546, 634, 677, 703, 803, 851, 907, 922, 938, 970, 1003, 1021, 1028, 1051, 1117, 1136, 1184, 1223, 1242, 1249, 1286, 1297, 1311, 1328, 1332, 1342, 1365, 1468, 1487, 1494, 1517, 1692, 3008, 3038, 3063, 3076, 3106, 3120, 3130, 3136, 3141, 3162, 3235
Zero-point energy: 431.7 kJ/mol
Entropy at 298.15 K (vibrations below 60 cm^-1 counted as 60): 386.8 J/(mol K)
Rotational constants (GHz): 1.709, 1.181, 0.818